Calculated conformers (isolated molecules, atoms numbered as in the SMILES, hydrogens last, ±0.4 kJ/mol)

**CN(C=O)Cc1ccc(C(F)(F)F)cc1**

conformer: shape, relative energy (kJ/mol)
- 1: C1-N2-C3-O4 173°; C1-N2-C5-C6 -74°; N2-C5-C6-C7 -67°; C8-C9-C10-F11 152°, 0.0
- 2: C1-N2-C3-O4 172°; C1-N2-C5-C6 -73°; N2-C5-C6-C7 108°; C8-C9-C10-F11 -171°, 0.2
- 3: C1-N2-C3-O4 172°; C1-N2-C5-C6 -72°; N2-C5-C6-C7 -70°; C8-C9-C10-F11 117°, 0.3
- 4: C1-N2-C3-O4 -1°; C1-N2-C5-C6 66°; N2-C5-C6-C7 -141°; C8-C9-C10-F11 -134°, 3.3
- 5: C1-N2-C3-O4 -1°; C1-N2-C5-C6 68°; N2-C5-C6-C7 38°; C8-C9-C10-F11 94°, 3.4

**CN(C=O)Cc1ccc(F)cc1**

- 1: C1-N2-C3-O4 173°; C1-N2-C5-C6 -71°; N2-C5-C6-C7 111°, 0.0
- 2: C1-N2-C3-O4 0°; C1-N2-C5-C6 65°; N2-C5-C6-C7 46°, 3.0

**CN(C=O)Cc1ccc(N)cc1**

- 1: C1-N2-C3-O4 174°; C1-N2-C5-C6 -70°; N2-C5-C6-C7 -62°; C8-C9-N10-H21 -156°, 0.0
- 2: C1-N2-C3-O4 172°; C1-N2-C5-C6 -71°; N2-C5-C6-C7 108°; C8-C9-N10-H21 -157°, 0.3
- 3: C1-N2-C3-O4 -1°; C1-N2-C5-C6 -64°; N2-C5-C6-C7 -52°; C8-C9-N10-H21 -157°, 1.7